Proton affinities of ClCc1cnns1, computed (gas phase, 298.15 K, from a machine-learned potential, ±0.4 kcal/mol)

ion formed: atom, proton affinity (kcal/mol)
ClCc1c[nH+]ns1: N, 207.7
ClCc1cn[nH+]s1: N, 203.4